Bonds broken and formed, computed (isolated molecules, 298.15 K, bond dissociation enthalpies in kJ/mol, machine-learned potential, ±2 kJ/mol)

OCCCc1cscn1 + Br -> BrCCc1cscn1 + CO
Broken: C-C in OCCCc1cscn1 375.1, Br-H in Br 364.7
Formed: C-Br in BrCCc1cscn1 301.8, C-H in CO 401.6
ΔH = 739.8 - 703.4 = 36.4 kJ/mol